Distorted molecules, computed positions (Å) and forces (eV/Å, ±0.009). Atoms in the order of the SMILES, hydrogens last

COCC/C=C\C(F)(F)F

Energy above the relaxed shape: 1.15 eV

Positions:
C1 -3.17 0.52 0.43
O2 -2.00 -0.31 0.27
C3 -0.88 0.25 0.89
C4 0.26 -0.75 0.61
C5 0.56 -0.82 -0.79
C6 1.68 -0.39 -1.41
C7 2.77 0.22 -0.76
F8 3.75 0.51 -1.60
F9 3.43 -0.65 0.21
F10 2.49 1.32 -0.06
H11 -2.85 1.58 -0.09
H12 -3.94 0.07 -0.10
H13 -3.35 0.71 1.46
H14 -0.61 1.25 0.51
H15 -1.10 0.36 1.98
H16 0.01 -1.71 1.07
H17 1.21 -0.31 1.30
H18 -0.18 -1.27 -1.43
H19 1.80 -0.63 -2.43

Forces:
C1 3.92 2.64 -1.79
O2 -1.46 0.46 -0.19
C3 0.31 -0.76 0.75
C4 1.80 2.46 4.62
C5 1.22 -0.12 -1.93
C6 -2.84 -1.43 0.60
C7 3.66 -0.29 2.72
F8 0.06 0.23 -0.26
F9 -1.32 1.20 -1.50
F10 -0.21 0.04 -0.06
H11 -1.25 -2.21 1.21
H12 -1.33 -0.61 -0.59
H13 -0.47 0.02 0.88
H14 -0.22 -0.12 -0.24
H15 0.48 -0.13 -0.47
H16 -0.08 -0.02 -0.35
H17 -2.33 -1.29 -2.09
H18 -0.19 -0.12 0.00
H19 0.25 0.04 -1.29

C=CC/C=C/[C@H]1C[C@@H]1c1ccc(OC)cc1

Energy above the relaxed shape: 0.76 eV

Positions:
C1 -5.33 -1.63 2.98
C2 -4.08 -1.86 2.76
C3 -2.88 -1.31 3.50
C4 -2.08 -0.44 2.64
C5 -0.75 -0.73 2.32
C6 0.09 0.13 1.55
C7 1.60 0.22 1.84
C8 1.12 -0.57 0.57
C9 1.39 0.05 -0.73
C10 2.65 0.42 -1.17
C11 2.86 0.92 -2.44
C12 1.80 1.08 -3.33
O13 1.83 1.55 -4.59
C14 3.17 1.94 -5.03
C15 0.49 0.71 -2.94
C16 0.32 0.24 -1.68
H17 -5.59 -1.04 3.82
H18 -6.12 -2.03 2.41
H19 -3.80 -2.48 1.87
H20 -3.25 -0.74 4.38
H21 -2.27 -2.16 3.88
H22 -2.49 0.46 2.26
H23 -0.31 -1.60 2.76
H24 -0.34 1.06 1.07
H25 1.96 -0.37 2.67
H26 2.04 1.17 1.60
H27 1.16 -1.60 0.68
H28 3.46 0.30 -0.48
H29 3.84 1.22 -2.75
H30 3.85 1.13 -5.03
H31 3.02 2.32 -6.05
H32 3.60 2.75 -4.40
H33 -0.34 0.83 -3.61
H34 -0.69 -0.07 -1.37

Forces:
C1 -1.82 0.40 0.70
C2 3.22 -1.18 -1.75
C3 -1.15 -0.77 0.93
C4 4.02 -1.18 -0.63
C5 -3.64 1.01 1.26
C6 1.55 0.93 -2.28
C7 -1.15 -0.75 -1.13
C8 -0.09 2.83 2.12
C9 -0.96 0.17 -1.75
C10 -0.57 -0.43 0.90
C11 0.19 0.66 -1.24
C12 -1.77 -0.68 0.61
O13 2.43 0.73 -0.75
C14 -1.58 1.43 -0.06
C15 1.70 0.40 0.29
C16 -0.48 -1.01 1.76
H17 -0.42 0.61 0.76
H18 -0.35 -0.28 -0.45
H19 -0.22 0.46 0.75
H20 0.21 -0.29 -0.29
H21 -0.30 0.63 -0.22
H22 -0.59 0.85 -0.38
H23 0.26 -0.58 0.14
H24 0.30 -1.12 0.82
H25 0.11 0.28 -0.07
H26 0.18 -0.13 0.32
H27 0.01 -1.54 -0.08
H28 0.43 0.03 0.06
H29 0.22 -0.03 0.07
H30 0.49 -0.96 -0.04
H31 0.19 -0.20 0.43
H32 -0.50 -0.50 -0.36
H33 -0.31 0.07 -0.42
H34 0.39 0.15 -0.01

C/C(=C\c1ccc([N+](=O)[O-])cc1)CN

Energy above the relaxed shape: 1.43 eV

Positions:
C1 -0.64 0.43 -2.35
C2 -0.97 -0.78 -1.53
C3 -0.64 -0.96 -0.24
C4 0.14 -0.04 0.60
C5 -0.25 0.16 1.93
C6 0.46 1.01 2.77
C7 1.58 1.65 2.27
N8 2.34 2.54 3.15
O9 1.92 2.70 4.29
O10 3.34 3.08 2.69
C11 1.84 1.36 1.04
C12 1.30 0.61 0.14
C13 -1.76 -1.82 -2.28
N14 -1.95 -3.05 -1.54
H15 -1.51 0.71 -2.96
H16 0.17 0.23 -3.05
H17 -0.37 1.29 -1.74
H18 -1.02 -1.84 0.25
H19 -1.13 -0.35 2.30
H20 0.15 1.18 3.79
H21 2.91 1.96 0.63
H22 1.64 0.43 -0.87
H23 -2.75 -1.40 -2.49
H24 -1.28 -1.96 -3.25
H25 -1.08 -3.57 -1.48
H26 -2.62 -3.65 -2.01

Forces:
C1 0.01 -0.02 0.00
C2 0.01 -0.01 -0.03
C3 -0.06 -0.03 0.12
C4 -0.65 -0.64 -0.45
C5 -0.05 -0.02 0.05
C6 -0.44 0.00 0.84
C7 -2.66 -0.22 4.37
N8 0.38 0.13 -0.44
O9 -0.06 -0.11 -0.15
O10 -0.09 -0.07 0.01
C11 10.07 5.86 -3.49
C12 -3.57 -3.42 -2.25
C13 0.01 0.00 0.01
N14 -0.01 0.01 0.02
H15 0.00 0.01 0.00
H16 0.00 -0.01 0.00
H17 -0.01 0.02 0.00
H18 -0.02 -0.02 -0.01
H19 0.03 0.02 -0.01
H20 -0.11 -0.08 0.04
H21 -2.98 -1.64 1.21
H22 0.22 0.23 0.19
H23 -0.01 0.01 0.00
H24 0.01 0.00 -0.02
H25 0.01 0.00 0.00
H26 -0.01 -0.01 -0.01

CO/C=C(/SC)C1CC1

Energy above the relaxed shape: 0.73 eV

Positions:
C1 1.47 2.09 2.25
O2 0.53 1.26 1.55
C3 1.09 0.67 0.50
C4 0.45 -0.18 -0.32
S5 1.21 -0.82 -1.74
C6 0.93 -2.59 -1.45
C7 -1.08 -0.45 -0.09
C8 -2.02 0.77 -0.11
C9 -2.00 -0.23 -1.24
H10 0.89 2.51 3.06
H11 1.79 2.88 1.60
H12 2.26 1.52 2.66
H13 2.21 0.79 0.30
H14 -0.19 -2.76 -1.40
H15 1.33 -3.06 -2.36
H16 1.37 -2.90 -0.61
H17 -1.28 -1.20 0.54
H18 -2.87 0.74 0.62
H19 -1.63 1.74 -0.23
H20 -1.60 0.11 -2.17
H21 -2.81 -0.94 -1.33

Forces:
C1 -2.06 0.03 0.01
O2 0.48 0.52 0.56
C3 2.18 -1.09 -1.46
C4 -2.31 0.18 0.66
S5 0.29 -0.11 0.08
C6 -3.16 1.47 -3.88
C7 2.59 3.96 -2.51
C8 -1.20 -1.99 1.28
C9 -0.90 -0.24 0.27
H10 0.04 0.20 0.24
H11 0.52 0.52 -0.40
H12 1.00 -0.65 0.24
H13 -1.65 0.18 0.60
H14 1.36 0.04 -0.13
H15 -0.15 -0.18 0.46
H16 1.95 -1.32 3.33
H17 -0.88 -2.62 2.32
H18 0.87 -0.06 -0.88
H19 0.63 0.74 -0.32
H20 0.36 0.03 -0.42
H21 0.03 0.38 -0.04

CP(C)c1ccc(C=O)[nH]1

Energy above the relaxed shape: 4.29 eV

Positions:
C1 0.10 -2.45 -1.34
P2 0.14 -1.80 0.29
C3 -1.41 -2.07 0.92
C4 0.15 0.05 0.05
C5 -0.58 0.71 -0.72
C6 -0.19 2.13 -0.53
C7 0.89 2.14 0.24
C8 1.80 3.33 0.85
O9 2.62 3.00 1.48
N10 1.13 0.80 0.64
H11 -0.01 -3.44 -1.32
H12 -0.65 -2.03 -1.88
H13 0.98 -2.27 -1.89
H14 -2.19 -1.70 0.18
H15 -1.57 -3.15 0.97
H16 -1.82 -1.53 2.04
H17 -1.49 0.47 -1.33
H18 -0.59 2.94 -0.91
H19 1.41 4.21 0.37
H20 1.67 0.63 1.34

Forces:
C1 1.06 2.18 0.12
P2 4.85 1.97 1.73
C3 -6.06 0.82 2.37
C4 4.33 -6.59 4.03
C5 -5.51 6.45 -4.46
C6 0.20 -3.97 -0.29
C7 2.20 0.17 2.71
C8 -12.54 -1.21 -9.95
O9 11.35 -2.24 8.88
N10 -4.54 3.75 -6.02
H11 -0.59 -4.14 0.26
H12 -2.56 1.17 -1.78
H13 1.24 0.43 -0.18
H14 0.52 -0.33 0.83
H15 -0.03 0.28 0.35
H16 1.83 -1.65 -3.31
H17 1.28 -0.26 0.79
H18 -1.95 3.42 -1.96
H19 0.57 1.77 0.44
H20 4.34 -2.03 5.42

Cc1ccc(CC#Cc2ccc(F)cc2)cc1

Energy above the relaxed shape: 2.64 eV

Positions:
C1 2.26 3.60 -3.36
C2 1.72 2.98 -2.03
C3 0.95 1.94 -2.11
C4 0.35 1.37 -0.90
C5 0.76 1.95 0.28
C6 0.15 1.48 1.55
C7 -0.42 0.05 1.52
C8 -0.85 -1.06 1.41
C9 -1.38 -2.36 1.41
C10 -2.70 -2.60 1.44
C11 -3.26 -3.97 1.49
C12 -2.36 -4.98 1.27
F13 -2.82 -6.19 1.23
C14 -0.94 -4.79 1.21
C15 -0.48 -3.49 1.29
C16 1.56 2.93 0.25
C17 2.08 3.51 -0.81
H18 1.63 4.27 -3.75
H19 2.37 2.83 -4.13
H20 3.17 4.02 -3.27
H21 0.48 1.50 -3.05
H22 -0.36 0.59 -0.93
H23 0.84 1.44 2.45
H24 -0.66 2.09 1.82
H25 -3.29 -1.81 1.64
H26 -4.25 -4.16 1.52
H27 -0.33 -5.70 1.11
H28 0.59 -3.36 1.12
H29 1.88 3.41 1.25
H30 2.80 4.43 -0.88

Forces:
C1 -0.87 -4.46 1.51
C2 3.78 4.04 -3.30
C3 -6.19 -6.05 0.33
C4 1.85 1.57 -2.19
C5 -4.54 -5.72 0.02
C6 0.26 -3.21 2.15
C7 1.22 2.86 -0.40
C8 -0.23 -0.21 0.27
C9 2.56 -2.11 -0.61
C10 -1.43 -4.20 0.68
C11 4.73 2.81 -1.06
C12 1.06 1.46 0.67
F13 -0.48 -1.91 -0.19
C14 -1.46 -0.15 0.14
C15 0.38 -0.01 -0.71
C16 4.71 6.15 5.38
C17 2.42 2.97 -2.94
H18 -2.53 2.68 -1.22
H19 -0.10 -0.07 0.33
H20 3.01 1.47 0.66
H21 1.34 0.91 1.09
H22 -0.43 -0.66 -0.14
H23 -0.52 0.50 -1.36
H24 -0.89 0.95 0.39
H25 -2.17 2.30 0.24
H26 -3.00 -0.42 0.25
H27 -0.16 0.89 -0.01
H28 -0.35 0.35 0.41
H29 -0.56 -0.85 -1.22
H30 -1.43 -1.85 0.81

C#CC/C(C)=C/O

Energy above the relaxed shape: 1.60 eV

Positions:
C1 0.06 -1.86 2.30
C2 -0.11 -1.66 1.20
C3 -0.27 -1.32 -0.29
C4 0.10 0.28 -0.51
C5 -0.75 1.25 0.16
C6 1.05 0.54 -1.29
O7 1.44 1.70 -1.69
H8 0.11 -2.20 3.40
H9 0.31 -1.87 -0.86
H10 -1.33 -1.50 -0.50
H11 -0.55 2.25 -0.04
H12 -1.83 1.04 -0.02
H13 -0.72 1.13 1.30
H14 1.57 -0.24 -1.85
H15 0.89 2.46 -1.33

Forces:
C1 1.12 -2.70 11.40
C2 -1.04 2.03 -10.66
C3 -2.62 5.13 4.96
C4 -4.09 -4.66 3.15
C5 -2.04 -1.58 2.75
C6 2.79 -2.02 -3.19
O7 0.37 4.85 -0.43
H8 0.04 0.96 -2.65
H9 2.93 -2.80 -2.77
H10 0.20 0.15 -0.35
H11 0.29 1.67 -0.44
H12 0.58 0.31 -0.31
H13 0.37 0.15 -1.33
H14 0.01 0.14 0.46
H15 1.08 -1.65 -0.60

C#C/C(=C\C(=O)OC)C1CC1

Energy above the relaxed shape: 3.59 eV

Positions:
C1 -1.68 -0.92 2.43
C2 -1.15 -0.99 1.27
C3 -0.48 -0.74 0.17
C4 0.53 0.06 -0.13
C5 1.02 0.92 0.86
O6 0.82 1.22 1.95
O7 2.19 1.62 0.17
C8 2.89 2.54 1.08
C9 -0.98 -1.64 -0.86
C10 -1.02 -1.31 -2.32
C11 -2.30 -1.04 -1.72
H12 -2.08 -1.15 3.48
H13 1.05 0.06 -1.16
H14 3.68 3.04 0.60
H15 2.13 3.45 1.55
H16 3.31 2.18 1.87
H17 -1.09 -2.82 -0.66
H18 -0.94 -2.17 -2.98
H19 -0.36 -0.36 -2.71
H20 -2.64 -0.07 -1.46
H21 -3.16 -1.82 -1.83

Forces:
C1 1.27 -1.16 -2.35
C2 -3.99 0.79 10.31
C3 1.24 -1.36 -5.02
C4 0.48 -0.30 -1.99
C5 5.21 2.92 -3.59
O6 -1.76 0.17 3.91
O7 -0.31 0.19 1.95
C8 -5.67 3.92 -3.22
C9 -2.57 -2.55 -2.38
C10 3.53 2.05 -1.93
C11 -1.82 -3.31 1.67
H12 0.69 0.55 -2.29
H13 -1.03 0.02 2.04
H14 0.53 0.50 -1.41
H15 1.90 -2.55 -1.53
H16 1.90 -3.19 4.77
H17 0.20 3.11 -0.08
H18 0.02 0.33 -0.05
H19 -1.76 -2.51 0.92
H20 0.10 0.74 0.18
H21 1.83 1.66 0.10